**Enthalpies of isomers (computed, gas phase, 298.15 K)**

**C10H11NO3 (±1 kJ/mol)**

isomer: ΔH relative to the lowest isomer listed (kJ/mol)
- O=C(O)[C@H](N[C@H]1CO1)c1ccccc1: 0
- O=C(O)[C@H](N[C@@H]1CO1)c1ccccc1: 5

**C6H10O4S (±0.9 kJ/mol)**

- C[S@](=O)C[C@H](CC=O)C(=O)O: 0
- C[S@](=O)C[C@@H](CC=O)C(=O)O: 7

**C14H13NO3 (±1.2 kJ/mol)**

- CC(=O)C[C@H](O)/C=C/C(=O)c1ccc(C#N)cc1: 0
- CC(=O)C[C@H](O)/C=C\C(=O)c1ccc(C#N)cc1: 3

**C10H10O4S (±1 kJ/mol)**

- CC(=O)O/C=C/C(=O)OCc1cccs1: 0
- CC(=O)O/C=C\C(=O)OCc1cccs1: 9

**C13H19NO (±3 kJ/mol)**

- Nc1ccc([C@@H]2CC[C@@H](CO)CC2)cc1: 0
- Cc1cc(N(C)CO)cc2c1CCCC2: 30
- OCC1CCN(Cc2ccccc2)CC1: 59
- CC(C)(C)CO/C=C\c1ccc(N)cc1: 74

**C10H12F2 (±0.9 kJ/mol)**

- FC(F)/C=C/C=C/C=C/C1CC1: 0
- FC(F)/C=C/C=C\C=C\C1CC1: 6
- FC(F)/C=C/C=C/C=C\C1CC1: 7
- FC(F)/C=C/C=C\C=C/C1CC1: 11

**C6H13BFNO3 (±0.9 kJ/mol)**

- OB(O)OC[C@H](F)[C@H]1CCNC1: 0
- OB(O)OC[C@H](F)[C@@H]1CCNC1: 2

**C9H19NO2 (±2 kJ/mol)**

- CC(=O)OCCCCCN(C)C: 0
- COC(=O)CCCCCN(C)C: 11
- COC/N=C(\CC(C)(C)C)OC: 67